**Computed interaction energies (isolated molecules, molecules kept rigid in the shapes that they have in contact, zero with the same shapes far apart, ±0.4 kJ/mol)**

**CSCN=C=N and ammonia, N, H···N**

distance (Å)  interaction energy (kJ/mol)
1.55          -11.8
1.75          -27.1
1.95          -30.5
2.15          -28.7
2.35          -25.0
2.65          -19.1
2.95          -14.0
3.45          -8.4
3.95          -5.1
4.95          -2.2
5.95          -0.9
7.95          -0.3

**Clc1cnc[nH]1 and acetamide, CC(N)=O, H···O**

distance (Å)  interaction energy (kJ/mol)
1.41          -18.3
1.61          -44.7
1.81          -50.4
2.01          -47.4
2.21          -41.3
2.51          -31.8
2.81          -24.0
3.31          -15.1
3.81          -10.0
4.81          -5.0
5.81          -2.8
7.81          -1.2

**C[P@@H]N and chlorobenzene, Clc1ccccc1, P···Cl**

distance (Å)  interaction energy (kJ/mol)
3.91          -10.3
4.11          -16.7
4.31          -18.3
4.51          -17.5
4.71          -15.5
5.01          -12.2
5.31          -9.3
5.81          -5.7
6.31          -3.5
7.31          -1.4
8.31          -0.7
10.31         -0.1

**N#CC1=CC1 and hydrogen bromide, Br, N···Br**

distance (Å)  interaction energy (kJ/mol)
3.12          -9.0
3.32          -17.0
3.52          -18.8
3.72          -17.8
3.92          -15.7
4.22          -12.3
4.52          -9.4
5.02          -6.1
5.52          -4.1
6.52          -2.0
7.52          -1.2
9.52          -0.6